Conformers (computed, gas phase, atoms numbered as in the SMILES, hydrogens last, machine-learned potential, ±0.4 kJ/mol)

C[Si](C)(C)CC(=O)C[C@H](O)Cc1ccccc1:

conformer,shape,relative energy (kJ/mol)
1,C1-Si2-C5-C6 -61°; Si2-C5-C6-O7 -89°; C5-C6-C8-C9 -155°; C6-C8-C9-O10 -68°; C8-C9-O10-H32 58°; hydrogen bond O10-H···O7 2.06 Å,0.00
2,C1-Si2-C5-C6 -172°; Si2-C5-C6-O7 101°; C5-C6-C8-C9 -140°; C6-C8-C9-O10 -65°; C8-C9-O10-H32 48°; hydrogen bond O10-H···O7 1.96 Å,8.32
3,C1-Si2-C5-C6 58°; Si2-C5-C6-O7 81°; C5-C6-C8-C9 164°; C6-C8-C9-O10 59°; C8-C9-O10-H32 -55°; hydrogen bond O10-H···O7 2.00 Å,12.12
4,C1-Si2-C5-C6 -63°; Si2-C5-C6-O7 6°; C5-C6-C8-C9 155°; C6-C8-C9-O10 67°; C8-C9-O10-H32 -57°; hydrogen bond O10-H···O7 2.09 Å,14.48
5,C1-Si2-C5-C6 -172°; Si2-C5-C6-O7 -23°; C5-C6-C8-C9 160°; C6-C8-C9-O10 64°; C8-C9-O10-H32 -58°; hydrogen bond O10-H···O7 2.08 Å,15.15

C[Si](C)(C)CC(=O)C[C@H](O)Oc1ccccc1:

conformer,shape,relative energy (kJ/mol)
1,C1-Si2-C5-C6 -58°; Si2-C5-C6-O7 -90°; C5-C6-C8-C9 128°; C6-C8-C9-O10 62°; C8-C9-O10-H32 -41°; hydrogen bond O10-H···O7 1.91 Å,0.00
2,C1-Si2-C5-C6 -49°; Si2-C5-C6-O7 -79°; C5-C6-C8-C9 155°; C6-C8-C9-O10 58°; C8-C9-O10-H32 -48°; hydrogen bond O10-H···O7 1.90 Å,1.47
3,C1-Si2-C5-C6 163°; Si2-C5-C6-O7 41°; C5-C6-C8-C9 118°; C6-C8-C9-O10 62°; C8-C9-O10-H32 -36°; hydrogen bond O10-H···O7 1.93 Å,5.08
4,C1-Si2-C5-C6 -54°; Si2-C5-C6-O7 -82°; C5-C6-C8-C9 -160°; C6-C8-C9-O10 -61°; C8-C9-O10-H32 54°; hydrogen bond O10-H···O7 1.95 Å,5.47

C[Si](C)(C)CC(=O)C[C@H](O)c1ccco1:

conformer,shape,relative energy (kJ/mol)
1,C1-Si2-C5-C6 -174°; Si2-C5-C6-O7 -82°; C5-C6-C8-C9 -163°; C6-C8-C9-O10 -65°; C8-C9-O10-H30 60°; hydrogen bond O10-H···O7 2.04 Å,0.00
2,C1-Si2-C5-C6 69°; Si2-C5-C6-O7 -80°; C5-C6-C8-C9 -165°; C6-C8-C9-O10 -64°; C8-C9-O10-H30 60°; hydrogen bond O10-H···O7 2.04 Å,0.00
3,C1-Si2-C5-C6 65°; Si2-C5-C6-O7 -91°; C5-C6-C8-C9 113°; C6-C8-C9-O10 64°; C8-C9-O10-H30 -35°; hydrogen bond O10-H···O7 1.98 Å,3.42
4,C1-Si2-C5-C6 67°; Si2-C5-C6-O7 -77°; C5-C6-C8-C9 176°; C6-C8-C9-O10 57°; C8-C9-O10-H30 -60°; hydrogen bond O10-H···O7 2.01 Å,4.59
5,C1-Si2-C5-C6 58°; Si2-C5-C6-O7 -84°; C5-C6-C8-C9 -158°; C6-C8-C9-O10 -165°; C8-C9-O10-H30 -80°,6.28